Bond lengths and angles (computed, isolated molecules, atoms numbered as in the SMILES, hydrogens last)

NC[C@@H](S)C(=O)O

| bond | length (Å) |
| --- | --- |
| N1-C2 | 1.456 |
| C2-C3 | 1.526 |
| C3-S4 | 1.820 |
| C3-C5 | 1.509 |
| C5=O6 | 1.206 |
| C5-O7 | 1.343 |

| angle | value (degrees) |
| --- | --- |
| N1-C2-C3 | 111.5 |
| C2-C3-S4 | 112.2 |
| C2-C3-C5 | 111.7 |
| S4-C3-C5 | 109.4 |
| C3-C5-O6 | 125.3 |
| C3-C5-O7 | 112.0 |
| O6-C5-O7 | 122.7 |

COC[C@@](O)(C#N)S(C)(=O)=O

| bond | length (Å) |
| --- | --- |
| C1-O2 | 1.415 |
| O2-C3 | 1.401 |
| C3-C4 | 1.517 |
| C4-O5 | 1.390 |
| C4-C6 | 1.475 |
| C6#N7 | 1.156 |
| C4-S8 | 1.856 |
| S8-C9 | 1.759 |
| S8=O10 | 1.430 |
| S8=O11 | 1.438 |

| angle | value (degrees) |
| --- | --- |
| C1-O2-C3 | 111.4 |
| O2-C3-C4 | 107.8 |
| C3-C4-O5 | 108.0 |
| C3-C4-C6 | 111.8 |
| C3-C4-S8 | 110.6 |
| O5-C4-C6 | 112.3 |
| O5-C4-S8 | 105.6 |
| C6-C4-S8 | 108.4 |
| C4-C6-N7 | 178.5 |
| C4-S8-C9 | 106.6 |
| C4-S8-O10 | 107.6 |
| C4-S8-O11 | 102.9 |
| C9-S8-O10 | 109.3 |
| C9-S8-O11 | 109.2 |

C=CC/C(O)=C\C(=O)Cc1ccncc1

| bond | length (Å) |
| --- | --- |
| C1=C2 | 1.334 |
| C2-C3 | 1.500 |
| C3-C4 | 1.504 |
| C4-O5 | 1.350 |
| C4=C6 | 1.348 |
| C6-C7 | 1.463 |
| C7=O8 | 1.221 |
| C7-C9 | 1.524 |
| C9-C10 | 1.506 |
| C10:C11 | 1.390 |
| C11:C12 | 1.391 |
| C12:N13 | 1.334 |
| N13:C14 | 1.337 |
| C14:C15 | 1.388 |
| C15:C10 | 1.394 |

| angle | value (degrees) |
| --- | --- |
| C1-C2-C3 | 123.9 |
| C2-C3-C4 | 110.9 |
| C3-C4-O5 | 115.5 |
| C3-C4-C6 | 126.9 |
| O5-C4-C6 | 117.6 |
| C4-C6-C7 | 125.6 |
| C6-C7-O8 | 125.5 |
| C6-C7-C9 | 114.7 |
| O8-C7-C9 | 119.7 |
| C7-C9-C10 | 109.4 |
| C9-C10-C11 | 122.2 |
| C9-C10-C15 | 120.4 |
| C11-C10-C15 | 117.3 |
| C10-C11-C12 | 119.2 |

COc1ccc(-c2ccc(C(N)=O)cc2)cc1

| bond | length (Å) |
| --- | --- |
| C1-O2 | 1.415 |
| O2-C3 | 1.358 |
| C3:C4 | 1.392 |
| C4:C5 | 1.393 |
| C5:C6 | 1.392 |
| C6-C7 | 1.477 |
| C7:C8 | 1.398 |
| C8:C9 | 1.388 |
| C9:C10 | 1.394 |
| C10-C11 | 1.494 |
| C11-N12 | 1.368 |
| C11=O13 | 1.217 |
| C10:C14 | 1.394 |
| C14:C15 | 1.386 |
| C6:C16 | 1.401 |
| C16:C17 | 1.382 |
| C17:C3 | 1.396 |
| C15:C7 | 1.399 |

| angle | value (degrees) |
| --- | --- |
| C1-O2-C3 | 116.9 |
| O2-C3-C4 | 124.5 |
| O2-C3-C17 | 115.8 |
| C4-C3-C17 | 119.6 |
| C3-C4-C5 | 119.5 |
| C4-C5-C6 | 121.7 |
| C5-C6-C7 | 121.1 |
| C5-C6-C16 | 117.8 |
| C7-C6-C16 | 121.0 |
| C6-C7-C8 | 120.8 |
| C6-C7-C15 | 120.9 |
| C8-C7-C15 | 118.3 |
| C7-C8-C9 | 120.9 |
| C8-C9-C10 | 120.4 |

O=CCC(=O)Cc1ccco1

| bond | length (Å) |
| --- | --- |
| O1=C2 | 1.206 |
| C2-C3 | 1.507 |
| C3-C4 | 1.515 |
| C4=O5 | 1.208 |
| C4-C6 | 1.521 |
| C6-C7 | 1.482 |
| C7:C8 | 1.357 |
| C8:C9 | 1.433 |
| C9:C10 | 1.354 |
| C10:O11 | 1.361 |
| O11:C7 | 1.366 |

| angle | value (degrees) |
| --- | --- |
| O1-C2-C3 | 124.7 |
| C2-C3-C4 | 113.8 |
| C3-C4-O5 | 121.0 |
| C3-C4-C6 | 117.6 |
| O5-C4-C6 | 121.3 |
| C4-C6-C7 | 113.7 |
| C6-C7-C8 | 133.8 |
| C6-C7-O11 | 116.1 |
| C8-C7-O11 | 110.0 |
| C7-C8-C9 | 106.5 |
| C8-C9-C10 | 106.0 |
| C9-C10-O11 | 110.6 |
| C10-O11-C7 | 106.9 |